# Calculated conformers of NC(=O)CS[C@H]1c2cnncc2[C@H]1C(=O)N[C@@H]1CCCCS1 (isolated molecules, atoms numbered as in the SMILES, hydrogens last, machine-learned potential, ±0.1 kcal/mol)

conformer,shape,ΔE (kcal/mol)
1,H23-N1-C2-O3 169°; N1-C2-C4-S5 103°; C2-C4-S5-C6 -34°; C4-S5-C6-C7 -177°; C12-C13-C14-O15 -180°; N16 on C17 equatorial; hydrogen bond N1-H···O15 1.99 Å,0.00
2,H23-N1-C2-O3 -174°; N1-C2-C4-S5 -85°; C2-C4-S5-C6 -27°; C4-S5-C6-C7 -179°; C12-C13-C14-O15 -8°; N16 on C17 axial; hydrogen bond N16-H···O3 1.97 Å,0.04
3,H23-N1-C2-O3 -167°; N1-C2-C4-S5 13°; C2-C4-S5-C6 -121°; C4-S5-C6-C7 -41°; C12-C13-C14-O15 173°; N16 on C17 equatorial; hydrogen bond N1-H···O15 2.26 Å,2.14
4,H23-N1-C2-O3 167°; N1-C2-C4-S5 49°; C2-C4-S5-C6 55°; C4-S5-C6-C7 55°; C12-C13-C14-O15 172°; N16 on C17 equatorial,3.44
5,H23-N1-C2-O3 -164°; N1-C2-C4-S5 -45°; C2-C4-S5-C6 -72°; C4-S5-C6-C7 77°; C12-C13-C14-O15 -20°; N16 on C17 axial,4.54